Electron affinities of radicals (calculated, isolated molecules, 298.15 K, ±0.5 kcal/mol):

radical: anion, electron affinity (kcal/mol)
[NH]CCSCCN: [NH-]CCSCCN, 28.7
C=CC1CCN(C[O])C1: C=CC1CCN(C[O-])C1, 49.9
CN(C[O])N=O: CN(C[O-])N=O, 65.8
CC[N]c1nnc[nH]1: CC[N-]c1nnc[nH]1, 44.2
CCNC1=NN=C[N]1: CCNc1nnc[n-]1, 57.8